Molecules relaxed and distorted, calculated positions (Å). Atoms in the order of the SMILES, hydrogens last

C/N=C(\CC(C)(C)C)C(=O)O

Relaxed:
26
positions
C 1.278 1.832 -1.672
N 1.687 0.458 -1.475
C 0.877 -0.449 -1.089
C -0.577 -0.350 -0.737
C -0.869 -0.085 0.760
C -0.243 -1.159 1.646
C -0.340 1.284 1.182
C -2.386 -0.112 0.933
C 1.507 -1.832 -1.018
O 0.872 -2.828 -0.792
O 2.817 -1.839 -1.252
H 0.204 1.997 -1.608
H 1.639 2.153 -2.647
H 1.772 2.450 -0.923
H -1.050 0.435 -1.328
H -1.037 -1.300 -1.009
H -0.561 -2.156 1.347
H 0.846 -1.131 1.603
H -0.537 -0.991 2.683
H -0.576 1.463 2.232
H 0.743 1.343 1.073
H -0.792 2.084 0.596
H -2.790 -1.086 0.657
H -2.867 0.646 0.313
H -2.652 0.083 1.973
H 3.037 -0.909 -1.451

4.811 eV higher:
26
positions
C 1.096 1.886 -1.607
N 1.588 0.509 -1.489
C 0.903 -0.369 -1.101
C -0.657 -0.446 -0.805
C -0.928 -0.152 0.645
C -0.283 -1.252 1.659
C -0.341 1.280 1.152
C -2.373 -0.129 0.945
C 1.452 -1.927 -1.043
O 0.829 -2.788 -0.755
O 2.795 -1.773 -1.265
H 0.149 1.967 -1.624
H 1.631 2.127 -2.677
H 1.972 2.491 -0.878
H -1.023 0.293 -1.414
H -0.928 -1.318 -1.006
H -0.659 -2.259 1.297
H 0.825 -1.001 1.649
H -0.527 -1.022 2.651
H -0.654 1.524 2.176
H 0.644 1.402 1.104
H -0.746 2.146 0.724
H -2.792 -1.080 0.759
H -2.788 0.653 0.261
H -2.697 0.017 1.938
H 3.048 -0.911 -1.470

CC#C/C=C\N(C)Cc1cccs1

Relaxed:
26
positions
C 0.923 2.697 2.718
C 0.664 1.269 2.574
C 0.421 0.094 2.406
C 0.081 -1.278 2.266
C 0.134 -2.054 1.158
N 0.603 -1.807 -0.107
C 0.132 -2.671 -1.170
C 1.008 -0.478 -0.534
C -0.097 0.339 -1.143
C -0.263 0.621 -2.472
C -1.440 1.368 -2.746
C -2.154 1.631 -1.612
S -1.396 0.989 -0.217
H 1.992 2.907 2.720
H 0.469 3.249 1.895
H 0.503 3.073 3.649
H -0.279 -1.772 3.157
H -0.214 -3.072 1.272
H 0.024 -3.683 -0.790
H -0.828 -2.342 -1.580
H 0.863 -2.680 -1.976
H 1.777 -0.600 -1.300
H 1.454 0.032 0.312
H 0.442 0.299 -3.225
H -1.740 1.694 -3.730
H -3.079 2.174 -1.522

0.499 eV higher:
26
positions
C 0.932 2.694 2.690
C 0.677 1.280 2.571
C 0.380 0.103 2.471
C 0.037 -1.247 2.262
C 0.151 -2.084 1.120
N 0.618 -1.836 -0.102
C 0.138 -2.674 -1.138
C 1.014 -0.471 -0.538
C -0.078 0.344 -1.134
C -0.278 0.636 -2.431
C -1.410 1.349 -2.746
C -2.141 1.633 -1.646
S -1.393 1.006 -0.208
H 2.003 2.920 2.681
H 0.493 3.241 1.913
H 0.511 3.081 3.651
H -0.294 -1.795 3.194
H -0.228 -3.054 1.244
H 0.018 -3.691 -0.788
H -0.830 -2.320 -1.574
H 0.890 -2.695 -1.997
H 1.774 -0.611 -1.319
H 1.457 -0.024 0.337
H 0.440 0.318 -3.194
H -1.704 1.699 -3.715
H -3.074 2.211 -1.534

C=CO[C@H](/C=C/[Si](C)(C)C)C(=O)O

0.480 eV higher:
29
positions
C -4.465 1.035 -0.082
C -3.748 -0.095 0.033
O -2.424 -0.233 0.125
C -1.700 0.985 0.040
C -0.232 0.642 -0.131
C 0.313 -0.592 -0.222
Si 2.137 -0.894 -0.440
C 3.076 0.718 -0.352
C 2.381 -1.719 -2.063
C 2.661 -2.011 0.953
C -1.826 1.814 1.291
O -1.742 3.083 1.233
O -2.049 1.100 2.368
H -5.560 0.974 -0.105
H -4.061 2.057 -0.170
H -4.218 -1.081 0.082
H -2.084 1.587 -0.798
H 0.415 1.535 -0.163
H -0.380 -1.430 -0.134
H 4.113 0.508 -0.454
H 2.911 1.177 0.633
H 2.719 1.425 -1.132
H 3.462 -1.959 -2.218
H 2.116 -1.089 -2.918
H 1.845 -2.616 -2.131
H 3.739 -2.268 0.856
H 2.135 -2.942 0.933
H 2.575 -1.548 1.964
H -2.085 1.759 3.145

Relaxed:
29
positions
C -4.482 1.027 -0.080
C -3.769 -0.093 0.029
O -2.418 -0.219 0.094
C -1.685 0.975 0.031
C -0.219 0.672 -0.133
C 0.304 -0.554 -0.216
Si 2.126 -0.888 -0.423
C 3.066 0.723 -0.350
C 2.404 -1.721 -2.071
C 2.682 -2.026 0.949
C -1.844 1.841 1.276
O -1.719 3.038 1.260
O -2.065 1.126 2.384
H -5.555 0.942 -0.123
H -4.054 2.017 -0.125
H -4.233 -1.067 0.080
H -2.023 1.590 -0.808
H 0.401 1.561 -0.178
H -0.393 -1.386 -0.158
H 4.135 0.541 -0.475
H 2.926 1.224 0.608
H 2.754 1.408 -1.139
H 3.458 -1.962 -2.217
H 2.088 -1.077 -2.893
H 1.836 -2.650 -2.141
H 3.741 -2.272 0.850
H 2.121 -2.962 0.929
H 2.532 -1.569 1.928
H -2.115 1.761 3.111

C[C@H](Br)CCC1CCC1

3.765 eV higher:
24
positions
C 0.700 -2.656 -2.532
C 0.214 -2.267 -1.072
Br -1.464 -2.950 -0.754
C 0.316 -0.912 -0.822
C 0.206 -0.385 0.685
C 0.345 1.080 1.019
C -0.869 1.903 0.144
C -0.764 2.796 1.522
C -0.040 1.681 2.266
H 0.580 -3.738 -2.723
H -0.028 -2.081 -3.088
H 1.711 -2.390 -2.649
H 0.899 -2.861 -0.464
H 1.399 -0.494 -1.110
H -0.301 -0.361 -1.422
H -0.981 -0.784 0.996
H 0.927 -0.952 1.338
H 1.203 1.465 0.539
H -1.850 1.494 0.144
H -0.656 2.519 -0.707
H 0.057 3.671 1.226
H -1.564 3.188 1.791
H -0.934 0.908 2.624
H 0.717 1.815 3.017

Relaxed:
24
positions
C 0.659 -2.652 -2.519
C 0.282 -2.299 -1.097
Br -1.555 -2.920 -0.769
C 0.383 -0.816 -0.806
C 0.164 -0.430 0.649
C 0.279 1.064 0.859
C -0.809 1.978 0.244
C -0.723 2.856 1.511
C -0.081 1.656 2.240
H 0.565 -3.720 -2.702
H 0.022 -2.121 -3.225
H 1.695 -2.357 -2.697
H 0.873 -2.872 -0.384
H 1.387 -0.502 -1.112
H -0.323 -0.282 -1.447
H -0.828 -0.759 0.969
H 0.891 -0.952 1.279
H 1.267 1.417 0.554
H -1.762 1.448 0.197
H -0.613 2.443 -0.719
H -0.009 3.668 1.382
H -1.649 3.259 1.915
H -0.839 1.042 2.730
H 0.727 1.849 2.942

C=C(CCl)CO/C=C\c1ccc(Cl)cc1

0.350 eV higher:
27
positions
C 0.022 1.434 3.794
C 0.510 1.589 2.576
C 0.004 2.580 1.630
Cl 1.252 3.785 1.246
C 1.542 0.629 2.069
O 1.136 -0.047 0.922
C 1.531 0.499 -0.293
C 1.031 0.124 -1.497
C -0.005 -0.852 -1.785
C -0.419 -1.013 -3.101
C -1.409 -1.883 -3.452
C -2.012 -2.696 -2.483
Cl -3.251 -3.812 -2.909
C -1.613 -2.543 -1.159
C -0.668 -1.684 -0.800
H -0.734 2.083 4.221
H 0.362 0.632 4.483
H -0.342 2.192 0.700
H -0.809 3.143 2.085
H 2.453 1.208 1.830
H 1.798 -0.093 2.832
H 2.287 1.280 -0.207
H 1.463 0.661 -2.363
H 0.044 -0.410 -3.867
H -1.725 -2.038 -4.452
H -2.107 -3.172 -0.412
H -0.331 -1.585 0.213

Relaxed:
27
positions
C 0.007 1.420 3.821
C 0.495 1.550 2.588
C -0.027 2.588 1.651
Cl 1.252 3.785 1.243
C 1.579 0.650 2.074
O 1.148 -0.044 0.905
C 1.533 0.495 -0.281
C 1.028 0.123 -1.466
C -0.014 -0.855 -1.761
C -0.416 -1.007 -3.094
C -1.406 -1.908 -3.459
C -2.010 -2.678 -2.476
Cl -3.249 -3.806 -2.915
C -1.635 -2.554 -1.145
C -0.644 -1.650 -0.791
H -0.758 2.084 4.199
H 0.364 0.643 4.483
H -0.341 2.156 0.705
H -0.847 3.145 2.094
H 2.482 1.223 1.847
H 1.820 -0.106 2.818
H 2.299 1.260 -0.220
H 1.459 0.634 -2.317
H 0.057 -0.406 -3.860
H -1.708 -2.015 -4.491
H -2.114 -3.165 -0.394
H -0.353 -1.560 0.242

Oc1cccc(Cl)c1

Relaxed:
13
positions
O 1.918 0.381 1.581
C 0.894 0.193 0.705
C 1.000 0.802 -0.542
C -0.021 0.635 -1.466
C -1.146 -0.129 -1.170
C -1.226 -0.723 0.080
Cl -2.613 -1.677 0.486
C -0.221 -0.573 1.027
H 1.734 -0.098 2.392
H 1.874 1.393 -0.766
H 0.058 1.106 -2.436
H -1.941 -0.261 -1.887
H -0.311 -1.049 1.993

3.809 eV higher:
13
positions
O 1.949 0.377 1.612
C 0.986 0.388 0.644
C 0.884 0.853 -0.735
C -0.011 0.536 -1.641
C -1.107 -0.020 -1.109
C -1.178 -0.739 0.074
Cl -2.666 -1.726 0.589
C -0.278 -0.649 1.013
H 1.755 -0.151 2.407
H 1.901 1.379 -0.663
H 0.235 1.167 -2.498
H -1.746 -0.228 -1.865
H -0.325 -1.101 2.011